## Effects of one substituent, calculated (isolated molecules, 298.15 K, ±0.6 kcal/mol)

### Bond dissociation enthalpy

substituent: molecule; product; bond dissociation enthalpy (kcal/mol)
hydroxy: NC(O)Cc1ccc(F)cc1; NC(O)[CH]c1ccc(F)cc1 + [H]; 91.3
hydroxymethyl: NC(CO)Cc1ccc(F)cc1; NC([CH]c1ccc(F)cc1)CO + [H]; 89.2
H: NCCc1ccc(F)cc1; NC[CH]c1ccc(F)cc1 + [H]; 89.5
cyano: N#CC(N)Cc1ccc(F)cc1; N#CC(N)[CH]c1ccc(F)cc1 + [H]; 92.5
4-aminophenyl: Nc1ccc(C(N)Cc2ccc(F)cc2)cc1; Nc1ccc(C(N)[CH]c2ccc(F)cc2)cc1 + [H]; 90.5
mercapto: NC(S)Cc1ccc(F)cc1; NC(S)[CH]c1ccc(F)cc1 + [H]; 89.0
2-thienyl: NC(Cc1ccc(F)cc1)c1cccs1; NC([CH]c1ccc(F)cc1)c1cccs1 + [H]; 92.1
trimethylsilyl: C[Si](C)(C)C(N)Cc1ccc(F)cc1; C[Si](C)(C)C(N)[CH]c1ccc(F)cc1 + [H]; 86.3

ethynyl: C#Cc1cccc(C(=O)NCC2CC2)c1; C#Cc1[c]c(C(=O)NCC2CC2)ccc1 + [H]; 111.8
tert-butyl: CC(C)(C)c1cccc(C(=O)NCC2CC2)c1; CC(C)(C)c1[c]c(C(=O)NCC2CC2)ccc1 + [H]; 109.5
dimethylamino: CN(C)c1cccc(C(=O)NCC2CC2)c1; CN(C)c1[c]c(C(=O)NCC2CC2)ccc1 + [H]; 110.2
cyclopropyl: O=C(NCC1CC1)c1cccc(C2CC2)c1; O=C(NCC1CC1)c1[c]c(C2CC2)ccc1 + [H]; 112.2
carboxy: O=C(O)c1cccc(C(=O)NCC2CC2)c1; O=C(O)c1[c]c(C(=O)NCC2CC2)ccc1 + [H]; 111.8
acetoxy: CC(=O)Oc1cccc(C(=O)NCC2CC2)c1; CC(=O)Oc1[c]c(C(=O)NCC2CC2)ccc1 + [H]; 110.9
mercapto: O=C(NCC1CC1)c1cccc(S)c1; O=C(NCC1CC1)c1[c]c(S)ccc1 + [H]; 111.4
hydroxymethyl: O=C(NCC1CC1)c1cccc(CO)c1; O=C(NCC1CC1)c1[c]c(CO)ccc1 + [H]; 111.2
bromo: O=C(NCC1CC1)c1cccc(Br)c1; O=C(NCC1CC1)c1[c]c(Br)ccc1 + [H]; 111.9
hydroxy: O=C(NCC1CC1)c1cccc(O)c1; O=C(NCC1CC1)c1[c]c(O)ccc1 + [H]; 112.6
aminomethyl: NCc1cccc(C(=O)NCC2CC2)c1; NCc1[c]c(C(=O)NCC2CC2)ccc1 + [H]; 110.8
carbamoyl: NC(=O)c1cccc(C(=O)NCC2CC2)c1; NC(=O)c1[c]c(C(=O)NCC2CC2)ccc1 + [H]; 110.3

### Proton affinity

substituent: molecule; product; proton affinity (kcal/mol)
ethyl: CCCC(=O)Nc1cccc(CC)c1; CCCC(=[OH+])Nc1cccc(CC)c1; 218.5
hydroxymethyl: CCCC(=O)Nc1cccc(CO)c1; CCCC(=[OH+])Nc1cccc(CO)c1; 219.2
acetoxy: CCCC(=O)Nc1cccc(OC(C)=O)c1; CCCC(=[OH+])Nc1cccc(OC(C)=O)c1; 214.8
cyclopropyl: CCCC(=O)Nc1cccc(C2CC2)c1; CCCC(=[OH+])Nc1cccc(C2CC2)c1; 216.3
ethynyl: C#Cc1cccc(NC(=O)CCC)c1; C#Cc1cccc(NC(=[OH+])CCC)c1; 213.0
methylthio: CCCC(=O)Nc1cccc(SC)c1; CCCC(=[OH+])Nc1cccc(SC)c1; 214.7
cyano: CCCC(=O)Nc1cccc(C#N)c1; CCCC(=[OH+])Nc1cccc(C#N)c1; 207.3
aminomethyl: CCCC(=O)Nc1cccc(CN)c1; CCCC(=[OH+])Nc1cccc(CN)c1; 219.9
methoxycarbonyl: CCCC(=O)Nc1cccc(C(=O)OC)c1; CCCC(=[OH+])Nc1cccc(C(=O)OC)c1; 213.4
carbamoyl: CCCC(=O)Nc1cccc(C(N)=O)c1; CCCC(=[OH+])Nc1cccc(C(N)=O)c1; 213.0
methylsulfonyl: CCCC(=O)Nc1cccc(S(C)(=O)=O)c1; CCCC(=[OH+])Nc1cccc(S(C)(=O)=O)c1; 210.7
phenyl: CCCC(=O)Nc1cccc(-c2ccccc2)c1; CCCC(=[OH+])Nc1cccc(-c2ccccc2)c1; 215.5